**Computed geometry and vibrations (gas phase, Å, at the energy minimum)**

**CN[C@H]1SC[C@H]2[C@@H](Cl)C[C@](C#N)(NOC(C)=O)[C@@]12Cl, C11H15Cl2N3O2S**

Harmonic vibrations (cm^-1): 33, 48, 56, 66, 73, 80, 90, 102, 121, 148, 169, 182, 211, 216, 238, 241, 258, 303, 313, 352, 365, 371, 418, 444, 454, 473, 499, 557, 582, 604, 631, 651, 684, 695, 710, 732, 810, 842, 868, 883, 906, 915, 942, 982, 996, 1017, 1020, 1041, 1056, 1070, 1078, 1115, 1134, 1160, 1175, 1176, 1191, 1216, 1237, 1247, 1252, 1258, 1268, 1290, 1306, 1337, 1347, 1350, 1389, 1408, 1461, 1482, 1484, 1487, 1489, 1490, 1503, 1507, 1529, 1818, 2282, 2993, 3066, 3080, 3091, 3091, 3098, 3110, 3135, 3137, 3138, 3148, 3178, 3183, 3398, 3519
Zero-point energy: 690.0 kJ/mol
Entropy at 298.15 K (vibrations below 60 cm^-1 counted as 60): 609.3 J/(mol K)
Rotational constants (GHz): 0.477, 0.218, 0.207

34
CN[C@H]1SC[C@H]2[C@@H](Cl)C[C@](C#N)(NOC(C)=O)[C@@]12Cl
C 0.4618 -3.3514 0.4319
C -1.5128 -1.6575 -0.1034
C -0.7684 3.7169 -3.0847
H -0.5586 -0.9547 2.5904
C -0.0610 -2.1410 -0.3345
H 2.1093 -0.4715 1.6583
N 0.0323 0.3541 -1.8948
H -0.2613 4.3287 -3.8223
C 0.8089 -0.9339 0.0129
C 0.3963 1.5456 0.1909
O -0.7232 1.5163 -2.2726
C -0.0372 0.2802 -0.4274
H 0.0238 -2.3234 -1.4046
Cl -2.2930 -2.3297 1.3674
S 1.3911 -2.7556 1.8863
H 1.3161 -0.5811 4.1655
H 0.9887 0.5818 -2.1774
C 0.7849 0.1922 3.5990
H -0.8626 4.2781 -2.1558
Cl 2.3637 -1.0196 -0.8714
H 1.1486 -3.9160 -0.1932
C 0.0538 2.5008 -2.8077
C -1.4732 -0.1178 -0.0423
H -2.1754 0.3319 -0.7388
H -0.3451 -4.0025 0.7581
O 1.2303 2.3646 -3.0030
H -1.6930 0.2311 0.9595
N 0.1894 -0.3103 2.3662
H -2.1434 -2.0068 -0.9130
H 1.4802 0.9940 3.3561
H -0.0001 0.6052 4.2274
N 0.7403 2.5794 0.5795
C 1.1512 -0.9707 1.5222
H -1.7625 3.4426 -3.4248

**CN[C@H]1SC[C@H]2C[C@@H]([C@H](C)[C@@]34CCCO[C@H]3NC4)C[C@]21C#N, C17H27N3OS**

Harmonic vibrations (cm^-1): 25, 36, 57, 83, 90, 116, 120, 132, 148, 164, 186, 200, 210, 232, 245, 268, 283, 296, 329, 342, 361, 366, 379, 405, 412, 439, 456, 470, 480, 524, 529, 534, 574, 633, 647, 655, 683, 733, 749, 779, 810, 823, 832, 834, 852, 874, 888, 893, 920, 940, 952, 962, 969, 988, 994, 1003, 1022, 1037, 1041, 1060, 1071, 1080, 1092, 1102, 1107, 1119, 1138, 1143, 1157, 1162, 1168, 1178, 1184, 1196, 1211, 1215, 1235, 1239, 1248, 1255, 1261, 1270, 1292, 1301, 1307, 1313, 1321, 1331, 1342, 1344, 1348, 1356, 1369, 1378, 1384, 1388, 1407, 1413, 1420, 1462, 1481, 1486, 1492, 1496, 1496, 1500, 1502, 1508, 1508, 1513, 1516, 1524, 1528, 2274, 2882, 2999, 3000, 3025, 3030, 3041, 3045, 3047, 3051, 3053, 3053, 3056, 3067, 3080, 3084, 3089, 3099, 3104, 3117, 3118, 3121, 3127, 3127, 3135, 3173, 3511, 3528
Zero-point energy: 1130.2 kJ/mol
Entropy at 298.15 K (vibrations below 60 cm^-1 counted as 60): 613.7 J/(mol K)
Rotational constants (GHz): 0.407, 0.194, 0.190

49
CN[C@H]1SC[C@H]2C[C@@H]([C@H](C)[C@@]34CCCO[C@H]3NC4)C[C@]21C#N
N 1.1364 0.9218 -2.1394
C 2.1021 2.4538 1.0221
C -2.2928 -0.9523 0.1729
C -0.0291 2.1879 -0.8978
C 0.7944 3.2594 1.1480
H 0.5985 4.2515 -0.7828
H 2.8841 3.0899 0.5920
O 1.9954 1.2694 0.2157
H 2.1732 -2.2165 1.3612
H -1.2658 -0.9154 2.5494
C -1.0656 -0.2328 -0.4719
H 0.2848 -4.3752 0.9357
H 1.8844 0.9056 -2.8224
H 3.6165 -3.4907 -0.0523
C -0.5190 -3.0634 -1.0747
H -2.5197 2.9067 -0.6610
C -0.3619 -2.4318 0.2399
H -0.8289 1.4743 -2.9110
H -2.7918 -0.3182 0.9064
C 0.1466 -0.9947 0.0806
H 0.4330 -0.6192 1.0647
C -1.1068 1.2869 -0.2367
H -1.0422 1.4313 0.8461
H 1.0103 -0.9213 -0.5690
C -1.7463 -2.2070 0.8727
H -2.3869 -3.0794 0.7485
H 1.0460 4.2048 1.6320
H 0.3875 2.7799 -2.9987
C 0.0402 3.5349 -0.1770
H -0.9274 3.9833 0.0462
H 2.2837 -4.6067 -0.3456
H -2.6633 1.5219 -1.7366
N 1.9285 -3.1685 1.1203
H -3.2843 1.4328 -0.0983
H -1.0973 -0.4139 -1.5492
H 2.4302 2.1230 2.0041
C 0.0410 1.9131 -2.4301
C 1.4199 1.7378 -0.9684
C 0.4997 -3.3300 1.1651
H -2.3613 -2.2371 2.9581
C -1.4917 -1.9650 2.3637
C -2.4702 1.8204 -0.7055
S -0.0783 -2.9824 2.8645
H 0.1304 2.7316 1.8322
C 2.5352 -3.5660 -0.1436
H 2.0142 2.6169 -1.2776
H 2.2158 -2.9704 -1.0052
N -0.6680 -3.5717 -2.1043
H -3.0329 -1.2096 -0.5832

**CN[C@H]1SCCC[C@H]1OC[C@H]1CCCC[C@H]1CN, C14H28N2OS**

Harmonic vibrations (cm^-1): 11, 21, 50, 55, 87, 97, 108, 120, 150, 166, 193, 210, 231, 252, 255, 261, 270, 298, 312, 336, 380, 392, 424, 433, 470, 477, 499, 537, 582, 602, 643, 693, 706, 778, 785, 814, 818, 846, 857, 863, 888, 911, 931, 945, 957, 969, 1001, 1020, 1023, 1048, 1051, 1063, 1077, 1089, 1098, 1105, 1111, 1120, 1135, 1154, 1157, 1173, 1177, 1187, 1204, 1213, 1228, 1242, 1261, 1274, 1286, 1291, 1294, 1310, 1314, 1324, 1334, 1346, 1352, 1366, 1369, 1374, 1377, 1383, 1386, 1390, 1402, 1405, 1436, 1438, 1462, 1485, 1488, 1492, 1494, 1494, 1496, 1502, 1507, 1513, 1518, 1526, 1530, 1660, 2972, 2980, 2998, 3008, 3010, 3011, 3017, 3018, 3027, 3029, 3038, 3040, 3042, 3055, 3056, 3058, 3071, 3072, 3080, 3080, 3082, 3093, 3094, 3108, 3124, 3490, 3558, 3578
Zero-point energy: 1100.7 kJ/mol
Entropy at 298.15 K (vibrations below 60 cm^-1 counted as 60): 595.8 J/(mol K)
Rotational constants (GHz): 0.626, 0.201, 0.194

46
CN[C@H]1SCCC[C@H]1OC[C@H]1CCCC[C@H]1CN
C 3.0202 -2.9146 -0.8051
S 1.7846 -2.1972 -1.9403
H -1.9599 -3.1768 -3.5310
H -2.5731 3.9161 2.5640
C 1.5039 -2.0423 1.0269
H 0.4414 -3.8876 -0.9149
H 3.8364 -2.1940 -0.7750
N -0.9352 -2.6573 -1.8012
H -0.7623 2.2234 2.5981
H -0.2184 -2.9533 -3.7997
H 0.0528 -0.0316 1.8998
C -2.3697 3.3188 1.6738
C 0.2758 -2.8195 -1.0651
C -1.5150 4.1038 0.6850
H -1.1715 -1.6767 -1.8579
H 2.6984 2.7297 -0.5891
C -0.9729 -3.3154 -3.0954
H 3.3176 -3.1758 1.2992
O -0.3945 -0.8574 0.0558
C -1.1774 3.2638 -0.5444
C -1.3820 1.1695 0.8212
H -2.3261 1.4392 2.7429
H -2.0330 5.0139 0.3783
H 1.2989 1.2236 0.7583
H -0.5244 3.8169 -1.2190
H -0.4570 1.3228 -1.0909
H -3.3366 3.0941 1.2134
H 1.3447 -2.0700 2.1047
C -1.6910 2.0086 2.0594
H 3.4061 -3.8427 -1.2236
H 1.9856 -4.1134 0.6744
H -0.5582 -2.7271 0.8856
H -0.5956 4.4255 1.1815
N 1.7565 2.5099 -0.8843
C 0.9363 2.1326 0.2686
H -0.8146 -4.3847 -2.9556
H 1.0017 2.9381 1.0017
H -1.5509 -0.7633 1.7609
C 0.1566 -2.1370 0.2951
H 1.9406 -1.0709 0.7831
C -0.5088 1.9333 -0.1860
C -0.7977 -0.1725 1.2237
H -2.1037 3.0535 -1.0880
C 2.4745 -3.1400 0.6082
H 1.8297 1.7170 -1.5110
H -2.3326 0.9673 0.3140

**CN[C@H]1SCCC[C@H]1OC[C@@H]1CCCC[C@@H]1CN, C14H28N2OS**

Harmonic vibrations (cm^-1): 24, 41, 63, 73, 95, 122, 128, 146, 162, 180, 192, 214, 229, 252, 267, 282, 313, 327, 337, 359, 374, 403, 406, 421, 447, 465, 499, 576, 605, 639, 650, 696, 734, 767, 819, 831, 842, 848, 852, 864, 903, 913, 921, 941, 953, 962, 1000, 1014, 1017, 1026, 1036, 1049, 1069, 1073, 1088, 1092, 1109, 1129, 1148, 1155, 1160, 1165, 1174, 1182, 1198, 1204, 1218, 1254, 1260, 1270, 1275, 1279, 1291, 1312, 1315, 1326, 1340, 1360, 1367, 1369, 1375, 1378, 1383, 1386, 1390, 1392, 1402, 1413, 1422, 1442, 1460, 1471, 1481, 1489, 1491, 1494, 1495, 1498, 1499, 1509, 1512, 1529, 1537, 1649, 2980, 2983, 2986, 3006, 3016, 3018, 3019, 3022, 3023, 3026, 3028, 3033, 3035, 3037, 3039, 3060, 3065, 3073, 3077, 3079, 3082, 3083, 3088, 3103, 3125, 3499, 3512, 3599
Zero-point energy: 1102.1 kJ/mol
Entropy at 298.15 K (vibrations below 60 cm^-1 counted as 60): 582.6 J/(mol K)
Rotational constants (GHz): 0.631, 0.232, 0.193

46
CN[C@H]1SCCC[C@H]1OC[C@@H]1CCCC[C@@H]1CN
H -1.1326 0.0787 1.4800
H -1.5651 1.3831 -1.1388
H 1.7476 -1.2477 -0.1626
S 1.3165 3.3828 0.1432
H -0.0560 -0.7787 -1.8682
C 0.8574 -3.0124 -0.9915
C -0.4294 2.8691 -0.1560
C -0.4038 -3.8654 -0.8945
H -0.7196 1.9857 1.6477
H -0.4156 2.6432 -2.8842
H -1.6001 -4.8253 0.6306
C 0.7697 -1.7385 -0.1438
O 0.1267 0.5608 -0.3013
H -0.9285 -3.2758 2.4763
H 1.7059 -3.6053 -0.6383
H 0.1306 -4.8741 0.9224
H -1.5172 -0.7177 2.8468
N -1.1554 2.6940 1.0672
H -1.2586 -3.3149 -1.2990
H 1.2464 -0.2448 2.0363
H -1.6610 -2.4196 1.1362
C -0.6825 -4.2398 0.5566
H -1.9309 4.6243 1.2296
H 1.3218 -2.7395 1.6247
C 0.4433 -0.9355 2.2981
C -1.3546 3.9185 1.8286
C -0.1861 -0.7363 -0.7822
H -0.4239 4.4092 2.1286
C -0.7783 -2.9938 1.4306
H 1.0658 -2.7520 -2.0317
N -0.7957 -0.1681 2.4005
H -0.9026 3.6790 -0.7193
H 1.3348 4.3061 -2.0728
C -0.4983 1.6142 -1.0182
C 1.6140 2.1799 -2.3296
H -1.9295 3.6845 2.7216
H 0.6623 -1.3144 3.2981
H -1.2386 -0.9668 -0.5735
C 0.4697 -2.1195 1.3178
H 2.1589 1.3742 -1.8354
H 2.0056 2.2729 -3.3453
H 2.9141 3.7287 -1.5460
C 1.8544 3.4802 -1.5809
H -0.2938 -4.7633 -1.5043
C 0.1315 1.8329 -2.3931
H -0.0190 0.9473 -3.0111

**CN[C@H]1SCCC[C@@H]1OC[C@@H]1CCCC[C@H]1CN, C14H28N2OS**

Harmonic vibrations (cm^-1): 16, 24, 51, 75, 87, 100, 114, 132, 144, 175, 180, 194, 225, 247, 252, 266, 296, 322, 335, 358, 366, 387, 393, 429, 435, 456, 493, 508, 549, 590, 629, 700, 749, 795, 828, 831, 839, 842, 860, 882, 889, 904, 918, 942, 969, 975, 994, 1008, 1016, 1047, 1062, 1072, 1082, 1085, 1100, 1111, 1128, 1131, 1138, 1141, 1148, 1150, 1181, 1190, 1211, 1217, 1237, 1245, 1255, 1263, 1268, 1276, 1299, 1316, 1318, 1323, 1336, 1342, 1346, 1352, 1378, 1385, 1386, 1389, 1392, 1394, 1400, 1407, 1426, 1441, 1462, 1470, 1481, 1486, 1491, 1492, 1497, 1498, 1503, 1509, 1517, 1525, 1526, 1661, 2928, 2970, 2975, 2978, 2992, 2998, 3014, 3014, 3017, 3023, 3028, 3029, 3030, 3033, 3038, 3065, 3071, 3074, 3075, 3082, 3085, 3088, 3090, 3108, 3134, 3506, 3527, 3592
Zero-point energy: 1099.5 kJ/mol
Entropy at 298.15 K (vibrations below 60 cm^-1 counted as 60): 594.8 J/(mol K)
Rotational constants (GHz): 0.659, 0.180, 0.148

46
CN[C@H]1SCCC[C@@H]1OC[C@@H]1CCCC[C@H]1CN
C 0.1936 1.2276 1.6358
H -1.1810 -1.5615 -4.6645
C -0.1320 2.4043 4.4100
H 0.2209 -3.5223 -1.7546
H 4.4612 -0.0794 2.1141
H -0.2785 1.4852 4.9815
O 0.1477 0.1097 0.7552
H -0.1629 3.2391 5.1086
H -1.1079 -1.4908 -0.9212
H 0.3801 -3.4559 -4.2195
C -1.1946 2.5450 3.3311
C 0.4570 -2.5313 -3.6457
H -1.6577 -2.4515 -3.2295
C -0.8811 -1.8035 -3.6421
H -3.1102 -0.4668 -1.1885
H 2.3463 0.1544 1.1237
C -2.1716 0.2192 -2.8797
H -1.9260 1.5235 1.5807
C 1.3216 0.9641 2.6207
S 1.5316 2.4106 3.7073
H 3.8996 0.8220 3.5198
H 0.4528 2.1294 1.0696
C -0.8339 -0.5178 -2.8171
C 0.9188 -2.8226 -2.2241
H -0.0836 0.1462 -3.2670
H 1.7272 -0.8694 -1.8213
H 1.2068 -1.9091 -4.1446
H 1.2776 -1.7640 -0.3746
H 1.0409 0.1097 3.2583
H 0.4058 1.1524 -1.0061
H -1.3660 0.4495 2.8510
C 3.5942 0.1324 2.7355
H -2.1825 2.5791 3.7967
H -2.0503 1.2421 -2.5049
C -0.3736 -0.8214 -1.3836
H -1.0456 3.4926 2.8098
N -3.2288 -0.5233 -2.1919
C -1.1497 1.3898 2.3363
H 1.8966 -3.3064 -2.2307
N 2.5604 0.7475 1.9157
C -0.2968 0.4426 -0.5479
H -2.4616 0.3044 -3.9283
H 3.2657 -0.7998 3.2128
H -1.2737 0.9348 -0.4918
C 0.9735 -1.5441 -1.3978
H -4.1305 -0.1167 -2.3975

**CN[C@H]1SCCc2cc3c(c(C(=O)c4nncs4)c21)N[C@H](NN)N3, C14H17N7OS2**

Harmonic vibrations (cm^-1): 29, 41, 43, 58, 63, 72, 106, 111, 146, 155, 181, 181, 193, 205, 221, 234, 261, 280, 296, 305, 343, 360, 372, 386, 410, 446, 453, 466, 480, 498, 525, 544, 581, 585, 615, 632, 650, 676, 701, 716, 722, 742, 755, 783, 786, 792, 804, 828, 837, 862, 888, 896, 915, 922, 945, 971, 982, 991, 1028, 1044, 1054, 1067, 1123, 1131, 1148, 1158, 1171, 1178, 1184, 1190, 1227, 1244, 1249, 1258, 1285, 1316, 1321, 1324, 1331, 1350, 1357, 1376, 1396, 1421, 1423, 1450, 1453, 1467, 1470, 1477, 1483, 1485, 1495, 1510, 1520, 1527, 1657, 1666, 1686, 1724, 3005, 3026, 3041, 3051, 3063, 3070, 3076, 3112, 3123, 3176, 3242, 3432, 3524, 3536, 3575, 3590, 3605
Zero-point energy: 841.6 kJ/mol
Entropy at 298.15 K (vibrations below 60 cm^-1 counted as 60): 641.3 J/(mol K)
Rotational constants (GHz): 0.258, 0.211, 0.133

41
CN[C@H]1SCCc2cc3c(c(C(=O)c4nncs4)c21)N[C@H](NN)N3
H 0.2019 3.0713 -1.3806
H -0.1555 2.9782 -3.6080
C 1.5401 -1.4567 -0.8210
C -0.4885 2.0789 -3.0879
C 1.5370 -0.9808 1.7265
N -0.2616 2.2151 -1.6401
N -2.1626 1.0828 0.7533
H 0.7457 -3.6071 0.7819
H 3.2196 -2.7894 -0.8070
H 1.4444 -1.6577 -2.9679
H 2.1772 -0.2049 2.1529
S -1.7840 2.5757 2.7876
O 1.0297 2.0475 1.9497
N 0.2753 -0.8988 2.4331
C 0.6442 0.6130 0.0742
N -3.4110 1.3957 1.2085
N -2.6030 0.9853 -2.6394
N -1.8689 1.8809 -3.4654
C 1.2753 -0.6397 0.2740
H 2.2831 -4.4688 0.7249
H 1.7464 -3.4590 -1.4977
H -4.2480 2.5133 2.7610
H -2.4109 0.0428 -2.9475
H 0.9400 -1.7575 4.2714
C 0.3759 1.0373 -1.2026
H 0.9195 0.0147 4.1810
H -2.3556 2.7667 -3.4538
C 0.2420 1.4565 1.2380
N 0.3160 0.9161 -3.4629
C -1.2199 1.6213 1.4730
C 1.8218 -3.4861 0.6449
H -0.3596 -1.6168 2.1077
H -0.6004 -0.8736 4.3208
C 1.2324 -1.0136 -2.1243
C 0.6694 0.2282 -2.3049
C -3.3589 2.1640 2.2613
H -2.3183 1.0692 -1.6652
S 2.5095 -2.5019 1.9872
H -0.0689 0.3886 -4.2299
C 2.1346 -2.8375 -0.6873
C 0.3943 -0.8935 3.8806